## Calculated tautomers (isolated molecules, 298.15 K, ±0.02 eV)

tautomer A           tautomer B           ΔH (A to B) (eV)  ΔG (A to B) (eV)
C#CCCOC(=N)CNC(=C)O  C#CCCOC(=N)CNC(C)=O  -1.033            -1.049
C#CCCOC(=N)CN=C(C)O  C#CCCOC(=N)CNC(C)=O  -0.539            -0.549